Bond lengths and angles (calculated, isolated molecules, atoms numbered as in the SMILES, hydrogens last):

**CS[C@@]1(C(F)(F)F)CN[C@@H](C(F)F)[C@@H](O)[C@@H]1B(O)O**

bond	length (Å)
C1-S2	1.802
S2-C3	1.843
C3-C4	1.528
C4-F5	1.336
C4-F6	1.335
C4-F7	1.341
C3-C8	1.556
C8-N9	1.455
N9-C10	1.457
C10-C11	1.512
C11-F12	1.369
C11-F13	1.353
C10-C14	1.539
C14-O15	1.420
C14-C16	1.545
C16-B17	1.595
B17-O18	1.370
B17-O19	1.354
C16-C3	1.543

angle	value (degrees)
C1-S2-C3	100.1
S2-C3-C4	104.9
S2-C3-C8	109.8
S2-C3-C16	111.5
C4-C3-C8	108.3
C4-C3-C16	111.2
C8-C3-C16	110.9
C3-C4-F5	112.5
C3-C4-F6	112.1
C3-C4-F7	110.7
F5-C4-F6	107.3
F5-C4-F7	106.8
F6-C4-F7	107.0
C3-C8-N9	110.4

**CS[C@@]1(C(F)(F)F)CN[C@H](C(F)F)[C@@H](O)[C@@H]1B(O)O**

bond	length (Å)
C1-S2	1.803
S2-C3	1.846
C3-C4	1.532
C4-F5	1.340
C4-F6	1.337
C4-F7	1.335
C3-C8	1.546
C8-N9	1.446
N9-C10	1.448
C10-C11	1.513
C11-F12	1.354
C11-F13	1.367
C10-C14	1.526
C14-O15	1.418
C14-C16	1.543
C16-B17	1.598
B17-O18	1.354
B17-O19	1.369
C16-C3	1.545

angle	value (degrees)
C1-S2-C3	102.4
S2-C3-C4	103.9
S2-C3-C8	108.4
S2-C3-C16	112.5
C4-C3-C8	109.4
C4-C3-C16	111.8
C8-C3-C16	110.6
C3-C4-F5	111.6
C3-C4-F6	112.5
C3-C4-F7	111.8
F5-C4-F6	106.5
F5-C4-F7	106.8
F6-C4-F7	107.2
C3-C8-N9	115.8

**CS[C@@]1(C(F)(F)F)CN[C@@H]2CCCO[C@@]2([Si](C)(C)C)C1**

bond	length (Å)
C1-S2	1.800
S2-C3	1.833
C3-C4	1.530
C4-F5	1.339
C4-F6	1.345
C4-F7	1.333
C3-C8	1.539
C8-N9	1.470
N9-C10	1.458
C10-C11	1.518
C11-C12	1.526
C12-C13	1.520
C13-O14	1.420
O14-C15	1.446
C15-Si16	1.945
Si16-C17	1.870
Si16-C18	1.876
Si16-C19	1.871
C15-C20	1.547
C20-C3	1.543
C15-C10	1.524

angle	value (degrees)
C1-S2-C3	104.5
S2-C3-C4	107.0
S2-C3-C8	106.1
S2-C3-C20	115.9
C4-C3-C8	108.2
C4-C3-C20	108.6
C8-C3-C20	110.9
C3-C4-F5	111.6
C3-C4-F6	111.9
C3-C4-F7	112.5
F5-C4-F6	106.5
F5-C4-F7	107.7
F6-C4-F7	106.3
C3-C8-N9	113.7